Conformers of C=CC/C=C\C=C\c1ccc(Cl)cc1, computed (gas phase, atoms numbered as in the SMILES, hydrogens last, ±0.4 kJ/mol)

{"conformer": "1", "shape": "C1-C2-C3-C4 11°; C2-C3-C4-C5 -102°; C4-C5-C6-C7 -179°; C6-C7-C8-C9 -178°", "energy_above_the_lowest_kj_per_mol": 0.00}
{"conformer": "2", "shape": "C1-C2-C3-C4 -117°; C2-C3-C4-C5 -119°; C4-C5-C6-C7 -178°; C6-C7-C8-C9 -177°", "energy_above_the_lowest_kj_per_mol": 0.26}
{"conformer": "3", "shape": "C1-C2-C3-C4 -124°; C2-C3-C4-C5 85°; C4-C5-C6-C7 179°; C6-C7-C8-C9 -11°", "energy_above_the_lowest_kj_per_mol": 1.95}
{"conformer": "4", "shape": "C1-C2-C3-C4 -123°; C2-C3-C4-C5 107°; C4-C5-C6-C7 180°; C6-C7-C8-C9 -179°", "energy_above_the_lowest_kj_per_mol": 2.03}
{"conformer": "5", "shape": "C1-C2-C3-C4 -121°; C2-C3-C4-C5 100°; C4-C5-C6-C7 180°; C6-C7-C8-C9 171°", "energy_above_the_lowest_kj_per_mol": 2.10}